Computed positions (Å) and forces (eV/Å, ±0.009), distorted molecules. Atoms in the order of the SMILES, hydrogens last

**S=C(Cc1ccc(Cl)cc1)C1CCC1**

Energy above the relaxed shape: 0.542 eV

27
positions, forces
S 2.796 0.136 1.780 0.007 -0.012 -0.020
C 1.390 0.665 1.159 0.298 0.116 0.056
C 0.115 0.658 1.971 1.620 0.379 1.094
C -0.814 -0.271 1.378 -5.827 2.984 -3.201
C -2.039 0.326 0.680 1.964 -1.466 1.047
C -2.961 -0.487 0.029 0.510 0.754 0.386
C -2.759 -1.860 0.017 0.455 -0.690 0.213
Cl -3.895 -2.882 -0.795 -0.011 0.021 -0.003
C -1.659 -2.427 0.649 -0.784 0.083 -0.470
C -0.749 -1.601 1.294 1.600 -1.806 0.821
C 1.235 1.119 -0.258 -0.018 -0.018 -0.011
C 2.445 1.575 -1.096 -0.004 -0.010 -0.002
C 1.821 0.864 -2.316 -0.018 -0.005 0.003
C 0.990 0.014 -1.334 0.008 0.013 -0.026
H -0.259 1.684 2.027 -0.211 -0.186 -0.102
H 0.334 0.315 2.980 0.253 0.229 0.131
H -2.194 1.397 0.692 0.096 -0.005 0.070
H -3.826 -0.066 -0.462 -0.007 0.036 0.000
H -1.523 -3.498 0.633 0.028 0.035 0.016
H 0.116 -2.035 1.779 0.040 -0.462 -0.026
H 0.425 1.850 -0.318 -0.008 0.005 0.002
H 3.344 1.066 -0.755 -0.004 0.009 -0.004
H 2.629 2.645 -1.158 -0.001 -0.002 0.008
H 1.184 1.536 -2.889 0.007 0.002 0.000
H 2.489 0.340 -2.993 0.008 -0.002 -0.002
H -0.043 -0.223 -1.579 0.000 0.004 0.011
H 1.519 -0.895 -1.051 0.001 -0.008 0.008

**CCN(C(=O)O)C(C)C**

Energy above the relaxed shape: 6.112 eV

22
positions, forces
C -1.107 -1.437 1.387 -8.531 -4.919 2.314
C 0.022 -1.189 0.716 4.168 7.208 -2.709
N -0.212 -0.266 -0.580 1.027 1.426 1.472
C -0.426 -0.752 -1.841 -1.933 -3.255 7.918
O -0.600 -0.157 -2.804 0.247 2.745 -5.447
O -0.903 -2.075 -1.623 1.188 -0.494 -4.879
C 0.187 1.296 -0.484 2.795 -8.248 7.280
C -0.329 1.680 0.910 1.567 5.968 -3.789
C 1.655 1.204 -0.490 2.371 5.133 7.361
H -1.957 -2.117 0.687 2.287 2.235 1.750
H -0.924 -2.235 2.202 -0.219 1.612 -0.736
H -1.611 -0.541 1.741 -0.160 -0.310 0.354
H 0.755 -0.673 1.437 -0.651 -0.531 -1.590
H 0.435 -1.967 0.314 2.628 -4.576 -1.945
H -0.906 -2.371 -2.637 -0.356 0.348 3.238
H -0.154 1.636 -1.303 -2.894 3.230 -5.421
H -0.115 2.883 0.921 -0.209 -2.527 0.348
H 0.173 1.301 1.730 0.535 -1.156 1.326
H -1.346 1.716 0.805 -2.666 -0.675 0.810
H 2.232 0.763 -1.131 2.243 -1.855 -5.153
H 2.032 2.417 -0.261 -0.480 -3.389 -0.870
H 2.370 0.536 0.453 -2.961 2.028 -1.634

**OC(O)/C=C/c1ccncc1**

Energy above the relaxed shape: 1.663 eV

20
positions, forces
O 1.932 -1.234 -2.383 -2.486 1.520 3.336
C 0.652 -1.789 -2.255 -1.896 3.178 1.098
O -0.148 -1.541 -3.434 1.296 -5.601 1.277
C -0.078 -1.092 -1.025 5.611 1.986 -1.180
C 0.564 -0.118 -0.276 -0.018 -3.364 -2.960
C 0.004 0.528 0.811 -4.127 2.123 3.454
C 0.743 1.312 1.679 -1.096 -0.411 -0.468
C 0.126 1.963 2.750 2.795 0.768 0.841
N -1.116 1.877 3.067 -2.647 0.573 0.966
C -1.995 1.196 2.270 4.167 -0.434 -1.170
C -1.454 0.536 1.179 -0.728 -2.104 -2.895
H 2.340 -1.666 -3.047 2.194 -2.152 -3.389
H 0.604 -2.819 -2.021 0.376 -1.298 -0.511
H -0.235 -0.661 -3.504 -0.455 4.923 -0.338
H -1.042 -1.349 -0.948 -3.402 -0.876 0.566
H 1.622 0.041 -0.482 -0.277 0.077 -0.002
H 1.769 1.403 1.514 1.495 0.269 -0.084
H 0.841 2.577 3.417 -1.483 -0.917 -0.886
H -3.011 1.117 2.487 -1.348 0.201 0.605
H -2.227 -0.077 0.471 2.031 1.537 1.739

**O=C(CCCl)OC(=O)CC(F)F**

Energy above the relaxed shape: 0.330 eV

19
positions, forces
O -1.033 -1.758 0.110 1.881 0.109 -1.095
C -0.236 -1.266 -0.680 -3.866 1.135 1.460
C 0.781 -1.903 -1.484 2.756 -1.791 0.106
C 2.131 -1.132 -1.444 -1.675 0.744 0.449
Cl 2.640 -0.887 0.248 -0.004 0.043 -0.046
O -0.402 0.050 -1.048 0.105 0.607 0.278
C -1.151 0.963 -0.247 0.785 -1.013 0.576
O -1.764 1.815 -0.785 -0.275 0.355 -0.469
C -1.011 0.817 1.268 0.245 -1.072 -1.274
C -1.187 2.137 1.929 1.196 -0.080 -0.498
F -1.172 1.950 3.244 -0.346 0.050 1.056
F -0.095 2.928 1.650 -0.505 -0.106 -0.132
H 0.520 -2.014 -2.533 -0.446 0.144 0.007
H 0.922 -2.920 -1.050 -0.061 0.677 -0.441
H 1.980 -0.152 -1.900 0.107 -0.060 0.241
H 2.926 -1.612 -1.939 0.675 -0.832 -0.538
H -0.040 0.368 1.500 -0.148 0.228 0.116
H -1.773 0.092 1.568 0.055 0.275 0.150
H -2.076 2.629 1.599 -0.478 0.588 0.057